**Computed geometry (gas phase, Å, at the energy minimum)**

19
C5H8N2O4
H -1.717 0.828 -1.185
C -0.280 -0.064 0.186
H 0.023 -3.403 0.146
O -1.497 -1.768 -0.981
N -1.293 2.161 0.364
H -0.074 -0.007 1.256
H 0.957 1.534 -0.617
H -2.382 0.389 0.411
C 2.265 0.024 -0.002
H 3.150 0.416 -0.528
O -1.064 3.025 -0.471
C -1.517 0.769 -0.123
O 2.400 -0.676 0.976
C -0.608 -1.508 -0.189
N 0.154 -2.444 0.413
H 0.915 0.121 -1.628
C 0.944 0.440 -0.581
H 0.938 -2.174 0.981
O -1.316 2.338 1.572
SMILES: NC(=O)[C@@H](CC=O)C[N+](=O)[O-]

29
C10H13N3O3
H -1.237 -1.950 -0.844
H 2.739 -1.258 -0.998
H 4.938 0.000 -0.945
H -3.195 -0.889 -1.939
C -1.250 1.305 -0.100
C 4.032 1.671 0.088
O -0.219 -1.530 2.885
H -2.707 -2.349 0.027
H 4.931 2.267 0.151
H -1.059 0.363 -2.023
H -2.401 1.487 -1.908
N -0.685 -1.931 1.829
H -2.233 -0.569 1.687
N 2.957 2.221 0.622
O -0.580 -3.067 1.401
N 1.793 1.553 0.591
C 1.747 0.361 0.031
H -2.041 1.729 0.526
C -0.526 0.254 0.727
C -1.451 -0.918 1.012
C -2.782 -0.452 -1.030
H -0.155 0.676 1.658
C -1.858 0.713 -1.366
O 0.582 -0.313 0.007
H -3.629 -0.084 -0.443
C 2.850 -0.278 -0.560
H -0.552 2.109 -0.321
C 4.032 0.409 -0.524
C -2.042 -1.530 -0.241
SMILES: O=[N+]([O-])[C@@H]1CCCC[C@@H]1Oc1cccnn1

29
C10H13N3O3
C -3.779 -0.850 -2.063
C 0.406 1.306 0.136
C -3.575 -1.889 -1.142
N 1.264 2.431 -0.400
C 0.580 1.203 1.643
C 2.210 -0.682 1.361
C 2.072 -0.590 -0.155
H 1.492 -1.406 1.751
H 2.176 -1.570 -0.619
H -4.705 -0.757 -2.611
H 2.725 1.388 1.682
H -0.184 0.511 2.002
C 1.962 0.675 2.011
H -0.604 1.614 -0.128
C -2.372 -1.935 -0.495
H 2.856 0.049 -0.562
O 1.938 2.228 -1.397
N -2.877 0.077 -2.325
C 0.739 -0.003 -0.583
H 3.205 -1.049 1.614
H 2.049 0.602 3.095
H 0.387 2.175 2.091
N -1.695 0.041 -1.689
H 0.693 0.143 -1.657
O 1.206 3.494 0.196
C -1.453 -0.923 -0.823
H -2.108 -2.693 0.226
H -4.345 -2.624 -0.961
O -0.264 -0.967 -0.196
SMILES: O=[N+]([O-])[C@@H]1CCCC[C@H]1Oc1cccnn1

26
C6H12BN3O4
C 0.822 1.598 0.361
H -1.796 -1.790 1.189
H 0.257 3.433 -2.348
C 0.644 -0.983 0.667
N 1.370 0.703 2.339
H 1.342 3.513 1.114
C -2.829 -1.075 -0.569
H -2.761 -0.257 -1.285
O 0.572 3.261 -1.458
H 2.005 -0.943 -0.983
O 1.602 -2.909 -0.445
H -1.778 -0.030 1.002
H -3.800 -1.023 -0.080
H 2.707 -1.527 0.534
O -0.207 1.078 -1.919
C -1.731 -0.978 0.460
N 1.582 1.989 2.432
O -0.476 -1.076 -0.216
H 0.767 -2.940 -0.919
C 1.822 -1.561 -0.097
H -2.764 -2.017 -1.109
H 0.458 -1.594 1.554
N 1.256 2.521 1.256
H -0.339 0.215 -1.489
B 0.367 1.967 -1.082
C 0.907 0.425 1.092
SMILES: CCO[C@@H](CO)c1nn[nH]c1B(O)O

44
C16H20FN3O3S
C 0.144 -4.195 -0.863
S -3.118 5.510 -1.962
H -1.830 -0.714 -2.790
H -1.091 -2.156 -2.943
H 1.946 -2.726 2.570
H 2.360 3.863 1.003
C -1.204 4.003 -0.682
H -1.072 -0.778 1.680
H 0.610 -3.434 -1.461
C -0.349 -0.806 0.860
H -1.547 6.087 -0.311
H -1.973 3.674 0.021
C 1.433 -1.800 2.312
C -0.284 -4.108 0.428
C 2.401 1.767 1.488
C -0.125 1.656 0.383
N -0.235 -0.998 -1.587
C -0.234 -5.516 -1.211
H 0.252 -0.114 -1.645
O 0.067 4.038 -0.056
H 3.164 -1.054 1.337
N -0.918 -1.165 -2.828
C 1.729 0.539 1.456
C 0.544 -2.014 1.112
H 2.920 -0.424 2.957
H -1.187 3.308 -1.528
O -0.272 -3.167 1.364
H -0.094 -6.029 -2.149
O -0.860 -5.240 0.829
C 2.406 -0.680 2.031
C -1.500 5.406 -1.159
C -1.129 -0.992 -0.439
C 0.560 2.862 0.420
H -1.911 -0.225 -0.528
H 1.180 -2.198 0.245
H -2.795 4.803 -3.051
H -0.721 5.759 -1.831
N -0.830 -6.155 -0.240
H -1.643 -1.954 -0.410
C 1.839 2.918 0.977
F 0.642 -1.458 3.403
H 3.389 1.812 1.930
H -1.121 1.612 -0.030
C 0.456 0.485 0.895
SMILES: NNC[C@@H]1c2cc(OCCS)ccc2C[C@@H](F)[C@H]1Oc1ccno1

44
C16H20FN3O3S
C 2.299 -0.540 2.202
C -1.818 -0.388 1.071
C 0.631 0.116 0.601
H -6.135 -2.577 -0.860
H 4.700 1.703 -2.301
H -1.417 -2.144 -2.125
H -1.927 -1.449 0.846
H 4.124 3.709 -0.996
H -2.061 -0.099 -1.581
N -6.213 -0.651 -0.161
F -2.408 -0.830 3.302
O 4.033 1.044 -0.532
C -4.073 -0.450 0.401
S 2.863 3.992 -3.037
C 3.762 1.723 -1.748
C 1.648 0.657 -0.201
H 4.343 -0.099 1.692
H 2.447 3.195 -0.872
H 3.015 1.190 -2.338
H -1.043 1.303 0.068
C 0.953 -0.469 1.822
C -0.120 -0.995 2.740
H 1.374 1.142 -1.126
H -0.303 -2.058 2.565
C 3.335 3.159 -1.502
C 3.304 -0.041 1.400
H 0.987 -1.607 -2.052
H 0.870 -2.283 -0.581
O -5.233 0.202 0.381
O -3.073 0.281 0.878
H -3.447 -2.464 -0.227
H 2.554 -0.993 3.152
H 0.186 -0.887 3.780
C 2.977 0.573 0.188
C -1.419 -0.257 2.517
H -0.373 0.165 -2.010
C -0.803 0.236 0.117
N -0.893 -1.783 -1.341
N 0.442 -2.263 -1.496
C -5.578 -1.761 -0.431
C -1.035 -0.335 -1.291
H -1.345 0.794 2.804
H 4.069 3.948 -3.615
C -4.200 -1.710 -0.104
SMILES: NNC[C@@H]1c2cc(OCCS)ccc2C[C@H](F)[C@H]1Oc1ccno1